Bond dissociation enthalpies (computed, gas phase, 298.15 K, machine-learned potential, ±1.8 kJ/mol)

COC(=O)C(O)C=O:

bond: radicals formed | bond dissociation enthalpy (kJ/mol)
- C-C: COC(=O)[CH]O + [CH]=O (formyl radical) | 274.9
- C-C: CO[C]=O + O=C[CH]O | 292.5
- C-H: COC(=O)[C](O)C=O + [H] (hydrogen atom) | 316.9
- C-O: COC(=O)[CH]C=O + [OH] (hydroxyl radical) | 354.7
- C-O: [CH3] (methyl radical) + [O]C(=O)C(O)C=O | 374.1
- C-H: COC(=O)C(O)[C]=O + [H] (hydrogen atom) | 377.8
- C-O: C[O] (methoxy radical) + O=[C]C(O)C=O | 416.8
- C-H: [CH2]OC(=O)C(O)C=O + [H] (hydrogen atom) | 418.4
- O-H: COC(=O)C([O])C=O + [H] (hydrogen atom) | 458.5

CC=CC(=O)CN:

- C-H: CC=CC(=O)[CH]N + [H] (hydrogen atom) | 314.3
- C-C: CC=C[C]=O + [CH2]N | 319.9
- C-N: [CH2]C(=O)C=CC + [NH2] (amino radical) | 336.4
- C-H: [CH2]C=CC(=O)CN + [H] (hydrogen atom) | 355.2
- C-C: [CH]=CC + NC[C]=O | 404.2
- N-H: CC=CC(=O)C[NH] + [H] (hydrogen atom) | 419.4
- C-C: [CH3] (methyl radical) + [CH]=CC(=O)CN | 426.9
- C-H: C[C]=CC(=O)CN + [H] (hydrogen atom) | 448.7
- C-H: CC=[C]C(=O)CN + [H] (hydrogen atom) | 459.7

Clc1ccno1:

- C-Cl: [Cl] (chlorine atom) + [c]1ccno1 | 415.7
- C-H: Clc1c[c]no1 + [H] (hydrogen atom) | 488.4
- C-H: Clc1[c]cno1 + [H] (hydrogen atom) | 512.8